# Bond dissociation enthalpies (computed, isolated molecules, 298.15 K, machine-learned potential, ±2 kJ/mol)

## CNC(=O)C(N)C(C)C

bond	radicals formed	bond dissociation enthalpy (kJ/mol)
N-H	C[N]C(=O)C(N)C(C)C + hydrogen atom ([H])	455
C-H	[CH2]C(C)C(N)C(=O)NC + hydrogen atom ([H])	423
N-H	CNC(=O)C([NH])C(C)C + hydrogen atom ([H])	419
C-N	C[NH] + CC(C)C(N)[C]=O	410
C-N	methyl radical ([CH3]) + CC(C)C(N)C([NH])=O	404
C-H	CNC(=O)C(N)[C](C)C + hydrogen atom ([H])	404
C-H	[CH2]NC(=O)C(N)C(C)C + hydrogen atom ([H])	389
C-C	C[CH]C(N)C(=O)NC + methyl radical ([CH3])	368
C-H	CNC(=O)[C](N)C(C)C + hydrogen atom ([H])	361
C-C	CN[C]=O + CC(C)[CH]N	348
C-N	CNC(=O)[CH]C(C)C + amino radical ([NH2])	347
C-C	CNC(=O)[CH]N + isopropyl radical (C[CH]C)	303

## CNC(=O)C(N)C(F)F

bond	radicals formed	bond dissociation enthalpy (kJ/mol)
C-F	CNC(=O)C(N)[CH]F + fluorine atom ([F])	513
N-H	C[N]C(=O)C(N)C(F)F + hydrogen atom ([H])	464
C-H	CNC(=O)C(N)[C](F)F + hydrogen atom ([H])	437
N-H	CNC(=O)C([NH])C(F)F + hydrogen atom ([H])	429
C-N	C[NH] + NC([C]=O)C(F)F	426
C-N	methyl radical ([CH3]) + [NH]C(=O)C(N)C(F)F	416
C-H	[CH2]NC(=O)C(N)C(F)F + hydrogen atom ([H])	392
C-N	CNC(=O)[CH]C(F)F + amino radical ([NH2])	366
C-H	CNC(=O)[C](N)C(F)F + hydrogen atom ([H])	360
C-C	CN[C]=O + N[CH]C(F)F	348
C-C	CNC(=O)[CH]N + F[CH]F	335

## CNC(=O)C(N)C(N)=O

bond	radicals formed	bond dissociation enthalpy (kJ/mol)
N-H	CNC(=O)C(N)C([NH])=O + hydrogen atom ([H])	478
N-H	C[N]C(=O)C(N)C(N)=O + hydrogen atom ([H])	464
C-N	CNC(=O)C(N)[C]=O + amino radical ([NH2])	445
C-N	C[NH] + NC(=O)C(N)[C]=O	439
N-H	CNC(=O)C([NH])C(N)=O + hydrogen atom ([H])	423
C-N	methyl radical ([CH3]) + [NH]C(=O)C(N)C(N)=O	408
C-H	[CH2]NC(=O)C(N)C(N)=O + hydrogen atom ([H])	391
C-N	CNC(=O)[CH]C(N)=O + amino radical ([NH2])	352
C-H	CNC(=O)[C](N)C(N)=O + hydrogen atom ([H])	335
C-C	CNC(=O)[CH]N + N[C]=O	321
C-C	CN[C]=O + N[CH]C(N)=O	320